## Enthalpies of isomers, calculated (isolated molecules, 298.15 K)

### C6H9FOS (±0.4 kcal/mol)

isomer: enthalpy above the lowest of these (kcal/mol)
CC(=O)CC(=S)CCF: 0.0
F[C@@H]1[C@@H](S)[C@H]2COC[C@@H]12: 11.1
C[S@@](=O)[C@H]1C=C(CF)C1: 39.6

### C10H19N (±0.2 kcal/mol)

CC(C)(C)C/C=N/CC1CC1: 0.0
CC(C)(C)C/C=N\CC1CC1: 3.8

### C7H7NOS (±0.2 kcal/mol)

CC(=O)/N=C/c1cccs1: 0.0
CC(=O)/N=C\c1cccs1: 3.3

### C15H26F2N3OP (±0.3 kcal/mol)

CN[C@@]1(P(C)C)CCCC[C@H]1C[C@H](O)c1ccn(C(F)F)n1: 0.0
CN[C@@]1(P(C)C)CCCC[C@H]1C[C@@H](O)c1ccn(C(F)F)n1: 0.6
CN[C@@]1(P(C)C)CCCC[C@@H]1C[C@H](O)c1ccn(C(F)F)n1: 2.6
CN[C@@]1(P(C)C)CCCC[C@@H]1C[C@@H](O)c1ccn(C(F)F)n1: 3.1

### C10H13N3O (±0.6 kcal/mol)

CC(=O)Nc1cc(N)nc(C2CC2)c1: 0.0
CC(=O)c1ncnc2c1NCCCC2: 1.6
N#Cc1ccc([C@@](N)(O)CCN)cc1: 2.4
CN(C)/C=N/C(=O)Cc1ccncc1: 11.8
O=C(c1ncccn1)[C@@H]1CCCCN1: 16.2
COC[C@@](N)(C#N)c1ccc(N)cc1: 19.7
O=C(C[C@@H]1CCNC1)c1cnccn1: 21.7
COC[C@@](N)(C#N)Cc1ccncc1: 26.3
CN(C)[C@@](O)(C#N)Cc1ccncc1: 26.8
O=C(Cc1nccnn1)C1CCCC1: 34.0
O[C@@]1(/N=N/c2ccccc2)CCNC1: 36.6
CC(C)n1nc2ccccc2c1NO: 49.7

### C6H11NOS (±0.19 kcal/mol)

CS/C=C/N(C)CC=O: 0.0
CS/C=C\N(C)CC=O: 0.4